**Geometry (computed, isolated molecules, Å, at the energy minimum)**

21
C7H10O3S
H -1.373 -0.096 2.816
H -3.389 -0.177 0.349
C -2.541 0.504 0.505
O -1.739 -2.307 1.111
H 0.319 0.306 2.367
H 3.480 0.202 -1.478
O 1.981 0.283 -2.977
H 3.010 -1.414 -2.220
H -1.418 -0.436 -1.045
C 0.926 1.045 -0.896
C 2.729 -0.399 -1.975
S -0.608 -1.369 0.934
C -1.229 0.053 -0.088
H 0.603 -0.892 -1.879
H -0.049 -1.232 3.194
H -0.376 1.991 0.449
C -0.191 1.119 -0.164
H 1.621 1.876 -0.888
C 1.313 -0.083 -1.759
O -2.658 1.516 1.154
C -0.413 -0.490 2.488

Structure: C[S@@](=O)[C@@H](C=O)/C=C\[C@@H]1CO1

21
C7H10O3S
H -0.052 -2.563 2.176
C -1.612 1.864 -0.952
C 1.350 2.080 0.144
H 2.304 2.081 -0.407
C 1.234 -1.626 0.688
H 2.011 -2.382 0.687
H -2.224 1.999 -1.841
C 0.613 0.765 0.177
H -1.845 -3.278 0.603
H -2.208 1.455 -0.138
H 2.537 -0.244 -0.148
H -0.124 0.770 0.975
C 1.537 -0.406 0.236
H -0.971 -2.431 -0.784
O -1.228 -1.281 0.978
O 0.922 3.085 0.658
S -0.362 0.659 -1.402
C -1.138 -2.526 0.281
O 0.470 1.272 -2.465
C -0.074 -2.095 1.197
H -1.140 2.801 -0.665

Structure: C[S@@](=O)[C@H](C=O)/C=C\[C@@H]1CO1

39
C11H23N3O2
H -3.517 0.056 -0.476
C -0.155 -1.562 1.629
H -1.446 -3.209 1.241
H -0.200 3.245 -0.067
C -2.497 -1.517 0.520
N 2.236 -1.135 0.935
H -1.507 0.798 1.283
H -3.210 -2.216 0.075
O 2.778 1.880 0.606
C 0.381 2.359 0.194
H 1.991 -3.132 0.648
N 2.277 -2.313 0.121
C -0.322 1.157 -0.473
C -0.634 1.593 -1.917
H -0.699 -1.022 2.407
C -2.481 -0.257 -0.347
H -2.248 1.850 0.097
H 0.519 0.095 -2.781
C -1.678 0.929 0.211
H -2.128 -0.510 -1.351
C 0.870 -0.596 0.979
O -1.360 2.545 -2.141
H 0.049 -0.907 -0.988
N -0.067 0.891 -2.932
C 1.841 2.583 -0.197
H 0.962 0.271 1.634
H -2.905 -1.254 1.502
H 1.484 0.076 -0.936
H -0.739 -2.563 -0.211
H 2.085 3.634 -0.054
H 2.528 -1.351 1.883
C 0.533 -0.107 -0.430
C -1.184 -2.273 0.743
H 0.424 -2.321 2.163
H -0.276 1.183 -3.869
H 3.236 -2.451 -0.164
H 0.335 2.259 1.280
H 1.991 2.362 -1.260
H 2.735 0.930 0.441

Structure: NN[C@@H]1CCCCC[C@](CCO)(C(N)=O)C1

19
C6H9NO3
N -1.249 -1.758 3.193
H 1.802 0.374 -2.693
C -0.655 -1.174 -0.313
H -1.767 -2.371 3.795
H -1.143 -2.043 -0.732
C 1.668 2.442 -2.324
H -0.213 -0.112 1.473
H -0.618 2.097 -0.899
H -0.992 -0.852 3.533
C -0.638 -0.990 1.012
H 2.221 2.727 -3.207
C 0.690 0.700 -0.833
H 1.322 3.231 -1.671
O -0.065 1.695 -0.222
C -1.280 -2.024 1.854
O -0.112 -0.391 -1.269
H 1.374 0.333 -0.063
O -1.782 -3.044 1.415
C 1.437 1.162 -2.048

Structure: C=C[C@@H](O)O/C=C/C(N)=O